One bond to hydrogen stretched or pressed, calculated positions (Å) and forces (kJ/mol/Å, ±0.9). Atoms in the order of the SMILES, hydrogens last

molecule	bond	relaxed length (Å)	length (Å)	force on H, away from its neighbour (kJ/mol/Å)	energy above the relaxed shape (kJ/mol)
C=C[C@@H](OC(=O)CC(=O)O)S(C)(=O)=O	C7–H20	1.088	1.196	-258.6	15.4
COC(=O)CO/C=C\C#N	C1–H11	1.086	1.195	-259.5	15.6
C#CC/C=C/OCC(=C)B(O)O	C9–H20	1.083	1.193	-264.7	15.9
CC(C)(C)C[C@@](N)(C#N)C1CC1	C11–H28	1.081	0.951	636.4	36.0

C=C[C@@H](OC(=O)CC(=O)O)S(C)(=O)=O

C1: at (0.797, 1.911, -3.074); force (-3.8, -0.5, -1.6)
C2: at (1.100, 1.417, -1.877); force (2.9, 0.6, 0.1)
C3: at (0.060, 0.910, -0.942); force (-1.2, -1.5, 0.2)
O4: at (0.493, -0.342, -0.404); force (2.4, -2.3, 1.5)
C5: at (-0.431, -1.321, -0.320); force (-11.1, -5.3, -5.4)
O6: at (-1.587, -1.200, -0.617); force (1.8, 1.9, 0.4)
C7: at (0.198, -2.585, 0.202); force (-123.4, -180.5, -71.5)
C8: at (0.217, -2.586, 1.710); force (-3.2, -14.1, -9.4)
O9: at (-0.240, -1.727, 2.414); force (-1.0, 4.3, 2.7)
O10: at (0.812, -3.693, 2.177); force (-0.2, 1.6, 1.6)
S11: at (-0.131, 2.102, 0.416); force (-1.4, -0.8, 2.3)
C12: at (-1.292, 1.334, 1.494); force (-2.4, 2.3, -2.6)
O13: at (-0.740, 3.258, -0.172); force (0.6, 0.1, -0.2)
O14: at (1.130, 2.206, 1.088); force (-0.3, 0.5, -0.7)
H15: at (1.564, 2.301, -3.726); force (-0.2, 0.3, 0.2)
H16: at (-0.226, 1.948, -3.424); force (2.6, 0.0, 0.7)
H17: at (2.117, 1.395, -1.509); force (-0.3, -0.1, 0.1)
H18: at (-0.916, 0.806, -1.410); force (0.1, 0.1, 0.1)
H19: at (1.219, -2.689, -0.158); force (-4.0, -7.3, -3.1)
H20: at (-0.443, -3.523, -0.172); force (138.4, 202.6, 81.8)
H21: at (0.788, -3.636, 3.141); force (0.8, 0.0, 0.9)
H22: at (-2.205, 1.131, 0.939); force (1.9, 0.2, 1.0)
H23: at (-0.866, 0.428, 1.913); force (0.6, -1.9, 0.9)
H24: at (-1.476, 2.070, 2.274); force (0.2, -0.2, 0.1)

COC(=O)CO/C=C\C#N

C1: at (-1.047, -0.760, 2.526); force (141.3, 178.7, 53.2)
O2: at (-0.668, -1.251, 1.232); force (0.1, 6.1, 12.8)
C3: at (-0.822, -0.371, 0.244); force (-1.0, 2.3, -4.7)
O4: at (-1.325, 0.713, 0.344); force (0.5, -0.4, -0.5)
C5: at (-0.259, -0.953, -1.037); force (-0.9, -0.6, 2.7)
O6: at (-0.376, -0.055, -2.121); force (-0.4, 0.1, -0.7)
C7: at (0.434, 1.005, -2.187); force (1.1, 2.6, -0.7)
C8: at (1.407, 1.442, -1.367); force (-0.6, -1.1, -0.1)
C9: at (1.807, 0.892, -0.117); force (-0.4, 0.0, -0.3)
N10: at (2.150, 0.476, 0.909); force (-0.1, 0.3, -0.5)
H11: at (-0.342, 0.157, 2.826); force (-153.8, -198.8, -64.4)
H12: at (-2.085, -0.439, 2.518); force (6.2, 7.4, 0.6)
H13: at (-0.904, -1.591, 3.206); force (6.5, 4.1, 2.0)
H14: at (-0.840, -1.830, -1.312); force (-0.1, 0.3, -0.2)
H15: at (0.774, -1.257, -0.875); force (1.1, -0.2, 0.0)
H16: at (0.232, 1.568, -3.087); force (0.3, -1.3, 1.2)
H17: at (1.926, 2.335, -1.676); force (0.2, 0.2, -0.2)

C#CC/C=C/OCC(=C)B(O)O

C1: at (-4.000, -0.549, 2.922); force (0.3, 1.2, -1.2)
C2: at (-3.559, 0.239, 2.125); force (-0.1, -1.1, 0.4)
C3: at (-2.996, 1.189, 1.162); force (-0.9, 0.7, 0.9)
C4: at (-1.589, 0.833, 0.767); force (-2.0, 0.0, -0.3)
C5: at (-1.271, 0.606, -0.507); force (3.4, -0.3, 2.6)
O6: at (-0.049, 0.282, -1.009); force (-2.1, -0.3, -1.6)
C7: at (1.007, 0.151, -0.054); force (-1.0, -0.5, 0.4)
C8: at (2.263, -0.232, -0.785); force (-0.8, 14.3, 10.8)
C9: at (3.367, 0.500, -0.594); force (-2.4, 194.2, 144.6)
B10: at (2.244, -1.471, -1.768); force (4.1, -2.7, -2.8)
O11: at (3.365, -2.192, -2.052); force (0.9, 0.8, 1.7)
O12: at (1.103, -1.869, -2.379); force (-0.1, 1.4, 1.1)
H13: at (-4.398, -1.244, 3.619); force (0.4, -0.1, 0.1)
H14: at (-3.633, 1.222, 0.277); force (0.2, 0.4, -0.2)
H15: at (-3.022, 2.186, 1.606); force (0.2, -0.5, -0.3)
H16: at (-0.861, 0.759, 1.560); force (1.6, -0.1, 0.9)
H17: at (-2.003, 0.669, -1.300); force (-1.7, 0.1, -2.2)
H18: at (0.725, -0.622, 0.668); force (0.2, 0.0, -0.2)
H19: at (1.130, 1.097, 0.479); force (1.1, -1.4, -0.9)
H20: at (3.375, 1.459, 0.115); force (-1.4, -212.8, -157.4)
H21: at (4.302, 0.262, -1.085); force (2.5, 7.6, 5.0)
H22: at (4.121, -1.921, -1.533); force (-1.1, -0.6, -1.1)
H23: at (0.382, -1.269, -2.165); force (-1.0, -0.2, -0.3)

CC(C)(C)C[C@@](N)(C#N)C1CC1

C1: at (-0.625, -0.568, 2.224); force (-2.0, -0.7, 1.5)
C2: at (-1.118, -1.011, 0.849); force (-2.4, 1.1, -2.6)
C3: at (-2.536, -0.485, 0.611); force (3.7, 2.0, 0.2)
C4: at (-1.187, -2.541, 0.829); force (-0.8, 1.6, 2.2)
C5: at (-0.160, -0.612, -0.293); force (2.0, -3.6, 1.1)
C6: at (0.437, 0.804, -0.382); force (0.1, 1.0, -2.0)
N7: at (-0.592, 1.839, -0.342); force (0.4, 0.9, 1.3)
C8: at (1.449, 1.001, 0.688); force (-0.2, -1.0, -2.3)
N9: at (2.256, 1.199, 1.495); force (1.7, 0.2, 1.7)
C10: at (1.141, 0.930, -1.724); force (-3.2, 4.0, -2.4)
C11: at (2.542, 0.446, -1.936); force (-304.1, 215.0, -492.7)
C12: at (2.246, 1.923, -1.943); force (-3.6, 0.0, -4.6)
H13: at (-0.611, 0.516, 2.334); force (-0.1, 0.7, -0.4)
H14: at (0.382, -0.931, 2.426); force (1.1, -0.6, 0.4)
H15: at (-1.290, -0.965, 2.993); force (1.0, 0.4, -0.7)
H16: at (-2.596, 0.600, 0.631); force (-0.1, -1.0, -0.2)
H17: at (-3.203, -0.874, 1.381); force (-1.8, -0.9, 1.8)
H18: at (-2.910, -0.815, -0.358); force (-0.4, -0.4, -1.3)
H19: at (-1.511, -2.903, -0.147); force (-0.2, -0.5, -0.8)
H20: at (-1.896, -2.899, 1.576); force (0.3, -0.1, -1.0)
H21: at (-0.212, -2.978, 1.048); force (1.4, -0.9, 0.5)
H22: at (-0.682, -0.778, -1.238); force (-0.3, 0.3, -0.6)
H23: at (0.694, -1.296, -0.282); force (-1.4, 1.3, 0.5)
H24: at (-1.005, 1.906, 0.579); force (0.4, -0.5, -0.6)
H25: at (-0.164, 2.735, -0.543); force (-0.2, -0.3, -0.3)
H26: at (0.446, 0.796, -2.540); force (-1.0, 1.2, -0.9)
H27: at (2.766, -0.038, -2.874); force (-5.4, 5.1, -4.1)
H28: at (3.014, 0.107, -1.183); force (315.3, -223.8, 505.5)
H29: at (2.596, 2.489, -1.092); force (1.0, -0.7, 0.8)
H30: at (2.268, 2.445, -2.887); force (-1.0, 0.6, 0.2)